Tautomers (calculated, gas phase, 298.15 K, from a machine-learned potential, ±0.019 eV):

tautomer A	tautomer B	ΔH (A to B) (eV)	ΔG (A to B) (eV)
O=C(O)C1CCCC1Cl	OC(O)=C1CCCC1Cl	0.881	0.891
O=C(NCC1CC1)OCCl	OC(=NCC1CC1)OCCl	0.861	0.882
CC(C)CCC(=O)OO	CC(C)CC=C(O)OO	1.146	1.105
CSc1cc(C(C)C)[nH]n1	CSc1cc(C(C)C)n[nH]1	0.010	-0.004
CCc1cc(S(C)(=O)=O)ccn1	CC=C1C=C(S(C)(=O)=O)C=CN1	0.811	0.791
CS(=O)(=O)c1cc(O)ccn1	CS(=O)(=O)c1cc(=O)cc[nH]1	0.203	0.197
CS(=O)(=O)c1cc(O)ccn1	CS(=O)(=O)C1=NC=CC(=O)C1	0.852	0.810
CC(=O)CN=CC(C)C	C=C(O)CN=CC(C)C	0.434	0.466
CC(=O)CN=CC(C)C	CC(O)=CN=CC(C)C	0.051	0.083
CCCC(=O)C=CCO	CCC=C(O)C=CCO	0.392	0.403